Computed geometry (gas phase, Å, at the energy minimum)

**O=C(O)[C@H]1CC[C@H](c2ccc(Cl)cc2)CC1, C13H15ClO2**

31
O=C(O)[C@H]1CC[C@H](c2ccc(Cl)cc2)CC1
C -0.096 0.684 -1.169
H -0.701 -1.539 0.372
C 3.332 -1.930 -0.247
C 2.724 0.458 1.027
C -3.890 0.954 -0.586
C -0.705 -0.585 0.906
H -2.564 -0.585 -1.142
H 0.317 1.287 0.836
H -1.509 2.238 -0.682
Cl 5.919 -1.880 0.525
O -4.840 0.036 -0.301
H -0.068 -0.231 -1.769
C 4.311 -1.239 0.454
H 4.792 0.481 1.635
H -0.420 -0.798 1.938
C -2.108 0.010 0.863
H 2.494 1.391 1.526
C 4.019 -0.045 1.094
C -1.494 1.286 -1.218
C -2.511 0.351 -0.578
H -1.782 1.504 -2.246
H -2.829 -0.682 1.297
H -2.135 0.926 1.460
H 3.579 -2.859 -0.740
H 1.288 -1.956 -0.852
H 0.627 1.371 -1.612
H -5.680 0.511 -0.297
O -4.156 2.110 -0.790
C 0.322 0.352 0.266
C 2.045 -1.412 -0.303
C 1.719 -0.211 0.331

Rotational constants (GHz): 2.009, 0.153, 0.151

**O=C(O)C[C@H]1CC[C@@H](Br)CC1, C8H13BrO2**

24
O=C(O)C[C@H]1CC[C@@H](Br)CC1
H 2.130 0.260 0.996
H -2.065 0.167 -2.812
O -0.175 0.298 3.186
C 0.940 0.173 2.750
H -0.446 -1.730 -2.715
O 2.037 0.461 3.481
H -1.730 2.077 -1.237
C 0.129 -0.346 0.416
H 1.694 -1.348 1.524
H 1.716 0.739 4.348
C -0.287 1.073 0.031
H -0.718 -0.825 0.918
C -1.460 1.064 -0.942
C 1.302 -0.337 1.382
H 0.565 1.578 -0.433
H 0.741 -2.171 -0.566
H 1.342 -0.705 -1.326
C -0.700 -1.176 -1.812
C -1.189 0.216 -2.172
H -0.560 1.637 0.923
H -2.332 0.627 -0.444
H -1.543 -1.692 -1.340
Br 0.140 1.110 -3.320
C 0.470 -1.149 -0.837

Rotational constants (GHz): 1.879, 0.326, 0.321

**O=C(O)C[C@H]1CC[C@H](C(F)F)CC1, C9H14F2O2**

27
O=C(O)C[C@H]1CC[C@H](C(F)F)CC1
F -3.028 0.914 2.131
H 2.194 -1.011 -1.435
H 3.066 -0.086 -0.236
H -2.442 0.204 -1.012
F -3.153 -1.212 2.622
C -3.006 -0.336 1.589
C -0.288 0.081 -1.100
H 0.813 -1.734 0.674
H 1.649 -0.565 1.684
H -0.487 0.575 2.192
C 2.223 -0.042 -0.931
C -1.587 0.340 -0.346
H -1.608 1.378 -0.004
C -1.709 -0.584 0.863
H -1.760 -1.619 0.508
H 3.738 1.345 -3.360
C 0.927 0.233 -0.187
H -0.587 -1.124 2.626
O 3.557 0.604 -2.768
H 0.954 1.266 0.171
C 2.566 1.011 -1.948
H -3.883 -0.430 0.948
H -0.206 0.763 -1.946
O 2.063 2.100 -2.038
C 0.793 -0.694 1.019
H -0.299 -0.938 -1.501
C -0.501 -0.438 1.784

Rotational constants (GHz): 2.269, 0.310, 0.295